# Calculated reaction energies (gas phase, 298.15 K, machine-learned potential, ±0.04 eV)

| reaction | type | ΔH (eV) | ΔG (eV) |
| --- | --- | --- | --- |
| C=C(c1ccc([N+](=O)[O-])cc1)C1CO1 + hydrogen bromide, Br = O=[N+]([O-])c1ccc(C(CBr)C2CO2)cc1 | addition of hydrogen bromide to the C=C bond | -0.588 | -0.115 |
| C=C(c1ccc([N+](=O)[O-])cc1)C1CO1 + chlorine, ClCl = C=C(c1ccc([N+](=O)[O-])cc1)C1OC1Cl + hydrogen chloride, Cl | chlorination of a saturated carbon | -1.333 | -1.302 |